Electron affinities of radicals, calculated (gas phase, 298.15 K, ±2 kJ/mol)

{"radical": "C[C](OC(C)=O)C(N)=O", "anion": "CC(=O)O[C-](C)C(N)=O", "electron_affinity_kj_per_mol": 161.1}
{"radical": "[CH2]C(=O)OC(C)C(C)C", "anion": "[CH2-]C(=O)OC(C)C(C)C", "electron_affinity_kj_per_mol": 170.6}
{"radical": "[CH2]C(=O)OC(C)C1CCC1", "anion": "[CH2-]C(=O)OC(C)C1CCC1", "electron_affinity_kj_per_mol": 171.9}
{"radical": "[CH2]C(=O)OC(C)CCc1ccccc1", "anion": "[CH2-]C(=O)OC(C)CCc1ccccc1", "electron_affinity_kj_per_mol": 190.1}
{"radical": "[CH2]C(=O)OC(C)CCF", "anion": "[CH2-]C(=O)OC(C)CCF", "electron_affinity_kj_per_mol": 190.7}
{"radical": "[CH2]C(=O)OC(C)C1CO1", "anion": "[CH2-]C(=O)OC(C)C1CO1", "electron_affinity_kj_per_mol": 191.8}
{"radical": "[CH2]C(=O)OC(C)CS", "anion": "[CH2-]C(=O)OC(C)CS", "electron_affinity_kj_per_mol": 193.0}
{"radical": "CC(=O)OC(C)CC[O]", "anion": "CC(=O)OC(C)CC[O-]", "electron_affinity_kj_per_mol": 195.4}
{"radical": "[CH2]C(=O)OC(C)CCl", "anion": "[CH2-]C(=O)OC(C)CCl", "electron_affinity_kj_per_mol": 197.4}
{"radical": "[CH2]C(=O)OC(C)C(F)F", "anion": "[CH2-]C(=O)OC(C)C(F)F", "electron_affinity_kj_per_mol": 205.0}
{"radical": "[CH2]C(=O)OC(C)CCO", "anion": "[CH2-]C(=O)OC(C)CCO", "electron_affinity_kj_per_mol": 210.3}
{"radical": "[CH2]C(=O)OC(C)CC#N", "anion": "[CH2-]C(=O)OC(C)CC#N", "electron_affinity_kj_per_mol": 213.1}
{"radical": "CC(=O)OC(C)C[S]", "anion": "CC(=O)OC(C)C[S-]", "electron_affinity_kj_per_mol": 218.5}
{"radical": "[CH2]C(=O)OC(C)Br", "anion": "[CH2-]C(=O)OC(C)Br", "electron_affinity_kj_per_mol": 224.4}
{"radical": "[CH2]C(=O)OC(C)C(N)=O", "anion": "[CH2-]C(=O)OC(C)C(N)=O", "electron_affinity_kj_per_mol": 224.5}
{"radical": "CC(=O)OC(C)C([NH])=O", "anion": "CC(=O)OC(C)C([NH-])=O", "electron_affinity_kj_per_mol": 300.6}